# Reaction enthalpies from bond strengths (calculated, isolated molecules, 298.15 K, bond dissociation enthalpies in kJ/mol, from a machine-learned potential, ±2 kJ/mol)

O=Cc1nccc(Cl)n1 + OO (hydrogen peroxide) → O=Cc1ncc(O)c(Cl)n1 + O (water)
Broken: C-H in O=Cc1nccc(Cl)n1 485.6, O-O in OO (hydrogen peroxide) 209.5
Formed: C-O in O=Cc1ncc(O)c(Cl)n1 484.7, H-O in O (water) 496.4
ΔH = 695.1 - 981.1 = -286.0 kJ/mol